**Tautomers, computed (gas phase, 298.15 K, ±2 kJ/mol)**

tautomer A: tautomer B; ΔH (A to B) (kJ/mol); ΔG (A to B) (kJ/mol)
- CC(=O)Nc1cccnc1S: CC(O)=Nc1cccnc1S; 37.9; 40.4
- CC(=O)Nc1cccnc1S: CC(O)=Nc1ccc[nH]c1=S; 39.4; 45.9
- CC(=O)Nc1cccnc1S: CC(=O)Nc1ccc[nH]c1=S; -23.7; -20.7
- CC(=O)Nc1cccnc1S: C=C(O)Nc1ccc[nH]c1=S; 85.1; 90.6